Enthalpies of isomers, calculated (isolated molecules, 298.15 K)

**C12H16N2O6 (±0.013 eV)**

| isomer | enthalpy above the lowest of these (eV) |
| --- | --- |
| COC(=O)[C@@H]1OCCC[C@@H]1NC(=O)Nc1occc1O | 0.000 |
| COC(=O)[C@@H]1OCCC[C@H]1NC(=O)Nc1occc1O | 0.082 |

**C2H7NO2S (±0.013 eV)**

| isomer | enthalpy above the lowest of these (eV) |
| --- | --- |
| NC(O)(O)CS | 0.000 |
| CCS(N)(=O)=O | 0.355 |
| CNS(C)(=O)=O | 0.705 |
| CS(=O)(=O)CN | 0.781 |

**C7H7N5O (±0.02 eV)**

| isomer | enthalpy above the lowest of these (eV) |
| --- | --- |
| NC(=O)c1cc2[nH]nnc2cc1N | 0.000 |
| O=C(Cc1c[nH]cn1)n1cncn1 | 0.230 |
| O=C(Cc1cn[nH]c1)c1nc[nH]n1 | 0.979 |
| NNc1nnc2c(O)cccc2n1 | 1.355 |
| c1cnc(OCc2cnn[nH]2)cn1 | 1.525 |
| c1cnnc(OCc2cnn[nH]2)c1 | 2.230 |

**C10H17N4O3PS (±0.013 eV)**

| isomer | enthalpy above the lowest of these (eV) |
| --- | --- |
| CCO[C@@H]1CN[C@@H](NC(=O)c2nc(P(C)C)no2)S1 | 0.000 |
| CCO[C@@H]1CN[C@H](NC(=O)c2nc(P(C)C)no2)S1 | 0.027 |

**C5H8N2O2 (±0.008 eV)**

| isomer | enthalpy above the lowest of these (eV) |
| --- | --- |
| N#CC[C@@](N)(O)[C@@H]1CO1 | 0.000 |
| N#CC[C@@](N)(O)[C@H]1CO1 | 0.023 |

**C8H12BrN3O (±0.01 eV)**

| isomer | enthalpy above the lowest of these (eV) |
| --- | --- |
| Br[C@@H]1CC[C@@H](OCc2nc[nH]n2)C1 | 0.000 |
| Br[C@@H]1CC[C@H](OCc2nc[nH]n2)C1 | 0.036 |

**C8H11F2NO2 (±0.01 eV)**

| isomer | enthalpy above the lowest of these (eV) |
| --- | --- |
| C=C[C@@H](N/C=C\C(=O)OC)C(F)F | 0.000 |
| C=C[C@@H](N/C=C/C(=O)OC)C(F)F | 0.172 |

**C20H26N2O (±0.014 eV)**

| isomer | enthalpy above the lowest of these (eV) |
| --- | --- |
| c1ccc2cc(CO[C@@H]3CCCN[C@H]4NCCC[C@H]43)ccc2c1 | 0.000 |
| c1ccc2cc(CO[C@@H]3CCCN[C@H]4NCCC[C@@H]43)ccc2c1 | 0.061 |
| c1ccc2cc(CO[C@@H]3CCCN[C@@H]4NCCC[C@@H]43)ccc2c1 | 0.111 |
| c1ccc2cc(CO[C@@H]3CCCN[C@@H]4NCCC[C@H]43)ccc2c1 | 0.132 |